Computed proton affinities of NCC1CC([N+](=O)[O-])CO1 (isolated molecules, 298.15 K, machine-learned potential, ±0.5 kcal/mol)

{"ion_formed": "[NH3+]CC1CC([N+](=O)[O-])CO1", "atom": "N", "proton_affinity_kcal_per_mol": 225.6}